Interaction energies of CS(=O)(=O)CN and ethylene (C=C), S···C, computed (isolated molecules, molecules kept rigid in the shapes that they have in contact, zero with the same shapes far apart, ±0.4 kJ/mol)

distance (Å)  interaction energy (kJ/mol)
3.60          -6.7
3.80          -13.3
4.00          -14.9
4.20          -14.1
4.40          -12.4
4.70          -9.5
5.00          -7.0
5.50          -4.1
6.00          -2.5
7.00          -0.9
8.00          -0.5
10.00         -0.1